A relaxed molecule: calculated positions (Å); atoms in no particular order

21
C7H10O2SSi
S -1.704 -2.610 -1.057
C 0.865 -0.834 1.286
H 1.528 -1.980 -0.343
H -1.408 -0.437 -2.923
H 2.041 1.622 3.110
Si -0.968 1.977 -2.381
O -0.119 -0.659 2.211
H -1.990 2.505 -3.306
H 0.429 -2.849 0.731
H -0.395 0.611 3.820
C 1.873 0.048 1.501
H 0.361 2.054 -3.012
H 2.771 0.136 0.916
C 0.628 -1.887 0.267
H -0.975 2.752 -1.129
C 0.281 0.354 3.026
C -1.400 0.180 -2.022
O -0.401 -0.319 -1.115
C 1.491 0.825 2.643
C -0.523 -1.565 -0.661
H -2.385 0.074 -1.563

Bonds of each atom but hydrogen, with their lengths:
S1: C20 1.626
C2: O7 1.362, C11 1.357, C14 1.484
Si6: H8 1.476, H12 1.473, H15 1.472, C17 1.883
O7: C2 1.362, C16 1.360
C11: C2 1.357, H13 1.075, C19 1.433
C14: C2 1.484, H3 1.091, H9 1.086, C20 1.513
C16: O7 1.360, H10 1.074, C19 1.354
C17: H4 1.092, Si6 1.883, O18 1.439, H21 1.092
O18: C17 1.439, C20 1.332
C19: H5 1.075, C11 1.433, C16 1.354
C20: S1 1.626, C14 1.513, O18 1.332

Double bond: S1=C20
Aromatic bonds: C2:O7, C2:C11, O7:C16, C11:C19, C16:C19

SMILES: [SiH3]COC(=S)Cc1ccco1

Atoms in the order of the SMILES: Si6, C17, O18, C20, S1, C14, C2, C11, C19, C16, O7